# Computed enthalpies of isomers (isolated molecules, 298.15 K)

## C12H11NO2 (±0.2 kcal/mol)

| isomer | enthalpy above the lowest of these (kcal/mol) |
| --- | --- |
| N#C[C@@H]1C[C@H](Cc2ccccc2)OC1=O | 1.3 |
| N#C[C@@H]1C[C@@H](Cc2ccccc2)OC1=O | 0.0 |

## C10H14N2O4 (±0.3 kcal/mol)

| isomer | enthalpy above the lowest of these (kcal/mol) |
| --- | --- |
| C[C@@]1(C#N)CNC[C@@H](C(=O)O)[C@H](O)[C@H]1C=O | 1.4 |
| C[C@@]1(C#N)CNC[C@@H](C(=O)O)[C@H](O)[C@@H]1C=O | 0.5 |
| C[C@@]1(C#N)CNC[C@@H](C(=O)O)[C@@H](O)[C@@H]1C=O | 0.2 |
| C[C@@]1(C#N)CNC[C@@H](C(=O)O)[C@@H](O)[C@H]1C=O | 0.0 |

## C15H9NO (±0.7 kcal/mol)

| isomer | enthalpy above the lowest of these (kcal/mol) |
| --- | --- |
| C#Cc1ccc2cc(C(C)=O)cnc2c1C#C | 69.1 |
| C(#Cc1ccc2conc2c1)c1ccccc1 | 68.0 |
| N#Cc1cc2ccc(-c3ccccc3)cc2o1 | 6.3 |
| N#Cc1ccc2cc(-c3ccccc3)oc2c1 | 0.0 |